**Effects of one substituent (calculated, isolated molecules, 298.15 K, machine-learned potential, ±0.5 kcal/mol)**

Bond dissociation enthalpy:

substituent	molecule	product	bond dissociation enthalpy (kcal/mol)
mercapto	NCC(N)C(=O)NCS	[NH]C(CN)C(=O)NCS + [H]	102.2
aminomethyl	NCCNC(=O)C(N)CN	[NH]C(CN)C(=O)NCCN + [H]	101.9
methyl	CCNC(=O)C(N)CN	CCNC(=O)C([NH])CN + [H]	101.4
carboxy	NCC(N)C(=O)NCC(=O)O	[NH]C(CN)C(=O)NCC(=O)O + [H]	102.4
methoxycarbonyl	COC(=O)CNC(=O)C(N)CN	COC(=O)CNC(=O)C([NH])CN + [H]	100.8
ethyl	CCCNC(=O)C(N)CN	CCCNC(=O)C([NH])CN + [H]	101.9
cyclopropyl	NCC(N)C(=O)NCC1CC1	[NH]C(CN)C(=O)NCC1CC1 + [H]	101.7
carbamoyl	NCC(N)C(=O)NCC(N)=O	[NH]C(CN)C(=O)NCC(N)=O + [H]	100.9

substituent	molecule	product	bond dissociation enthalpy (kcal/mol)
methylthio	CSCCCCCBr	CS[CH]CCCCBr + [H]	92.5
acetamido	CC(=O)NCCCCCBr	CC(=O)N[CH]CCCCBr + [H]	95.5
ethynyl	C#CCCCCCBr	C#C[CH]CCCCBr + [H]	88.4
acetoxy	CC(=O)OCCCCCBr	CC(=O)O[CH]CCCCBr + [H]	98.2
cyclopropyl	BrCCCCCC1CC1	BrCCCC[CH]C1CC1 + [H]	96.7
methylsulfonyl	CS(=O)(=O)CCCCCBr	CS(=O)(=O)[CH]CCCCBr + [H]	99.9
trifluoromethyl	FC(F)(F)CCCCCBr	FC(F)(F)[CH]CCCCBr + [H]	102.4
cyano	N#CCCCCCBr	N#C[CH]CCCCBr + [H]	93.3

Condensation of the acid with methylamine with CN:

substituent	molecule	product	reaction enthalpy (kcal/mol)
cyclopropyl	COC(=O)CC(C(=O)O)C1CC1	CNC(=O)C(CC(=O)OC)C1CC1 + O	-8.5
methyl	COC(=O)CC(C)C(=O)O	CNC(=O)C(C)CC(=O)OC + O	-7.7
H	COC(=O)CCC(=O)O	CNC(=O)CCC(=O)OC + O	-6.8
methylsulfonyl	COC(=O)CC(C(=O)O)S(C)(=O)=O	CNC(=O)C(CC(=O)OC)S(C)(=O)=O + O	-10.2
acetoxy	COC(=O)CC(OC(C)=O)C(=O)O	CNC(=O)C(CC(=O)OC)OC(C)=O + O	-9.6
difluoromethyl	COC(=O)CC(C(=O)O)C(F)F	CNC(=O)C(CC(=O)OC)C(F)F + O	-9.1
acetyl	COC(=O)CC(C(C)=O)C(=O)O	CNC(=O)C(CC(=O)OC)C(C)=O + O	-8.6
tert-butyl	COC(=O)CC(C(=O)O)C(C)(C)C	CNC(=O)C(CC(=O)OC)C(C)(C)C + O	-8.1